Calculated conformers (gas phase, atoms numbered as in the SMILES, hydrogens last, ±0.4 kJ/mol):

COC(=O)[C@H]1C[C@@H](C(C)=O)CCC1=O:

conformer: shape, ΔE (kJ/mol)
1: C1-O2-C3-O4 -5°; O2-C3-C5-C6 156°; C6-C7-C8-C9 -56°, 0.0
2: C1-O2-C3-O4 -5°; O2-C3-C5-C6 154°; C6-C7-C8-C9 -166°, 2.7
3: C1-O2-C3-O4 4°; O2-C3-C5-C6 -42°; C6-C7-C8-C9 -83°, 3.4
4: C1-O2-C3-O4 5°; O2-C3-C5-C6 -44°; C6-C7-C8-C9 -62°, 3.7
5: C1-O2-C3-O4 4°; O2-C3-C5-C6 -43°; C6-C7-C8-C9 -152°, 3.8

COC(=O)/C=C(/C)C1CC1:

1: C1-O2-C3-O4 0°; O2-C3-C5-C6 178°; C5-C6-C8-C9 -155°, 0.0
2: C1-O2-C3-O4 0°; O2-C3-C5-C6 -179°; C5-C6-C8-C9 -38°, 15.3
3: C1-O2-C3-O4 -3°; O2-C3-C5-C6 -42°; C5-C6-C8-C9 -44°, 17.2

N[C@](O)(CCO)c1ccc(Cl)cc1:

1: H14-N1-C2-O3 55°; N1-C2-O3-H16 -153°; N1-C2-C4-C5 -174°; C2-C4-C5-O6 -63°; C4-C5-O6-H21 170°; hydrogen bond O3-H···O6 1.89 Å, 0.0
2: H14-N1-C2-O3 -62°; N1-C2-O3-H16 -76°; N1-C2-C4-C5 50°; C2-C4-C5-O6 55°; C4-C5-O6-H21 178°; hydrogen bond O3-H···O6 1.96 Å, 2.3
3: H14-N1-C2-O3 -61°; N1-C2-O3-H16 -52°; N1-C2-C4-C5 59°; C2-C4-C5-O6 -68°; C4-C5-O6-H21 50°; hydrogen bond O6-H···N1 2.02 Å, 9.3
4: H14-N1-C2-O3 -169°; N1-C2-O3-H16 -77°; N1-C2-C4-C5 52°; C2-C4-C5-O6 63°; C4-C5-O6-H21 -167°; hydrogen bond O3-H···O6 1.88 Å, 10.4
5: H14-N1-C2-O3 -75°; N1-C2-O3-H16 -37°; N1-C2-C4-C5 -69°; C2-C4-C5-O6 62°; C4-C5-O6-H21 73°; hydrogen bond N1-H···O6 2.12 Å, 10.4

CO[C@H]1CC[C@]1(Cl)/C(=C/B(O)O)C(F)(F)F:

1: C1-O2-C3-C4 71°; C5-C6-C8-C9 -140°; C8-C9-B10-O11 -89°; C9-B10-O11-H26 -178°; C9-B10-O12-H27 -7°, 0.0
2: C1-O2-C3-C4 -179°; C5-C6-C8-C9 -113°; C8-C9-B10-O11 -114°; C9-B10-O11-H26 -178°; C9-B10-O12-H27 180°, 13.2
3: C1-O2-C3-C4 180°; C5-C6-C8-C9 150°; C8-C9-B10-O11 85°; C9-B10-O11-H26 178°; C9-B10-O12-H27 -177°, 13.7
4: C1-O2-C3-C4 -180°; C5-C6-C8-C9 -131°; C8-C9-B10-O11 115°; C9-B10-O11-H26 178°; C9-B10-O12-H27 -180°, 14.4